**Conformers (computed, isolated molecules, atoms numbered as in the SMILES, hydrogens last, from a machine-learned potential, ±0.1 kcal/mol)**

**C#C/C=C\N[C@@H](C#CC)C=C**

| conformer | shape | ΔE (kcal/mol) |
| --- | --- | --- |
| 1 | C3-C4-N5-C6 -151°; C4-N5-C6-C7 70°; N5-C6-C10-C11 -126° | 0.00 |
| 2 | C3-C4-N5-C6 156°; C4-N5-C6-C7 161°; N5-C6-C10-C11 0° | 0.62 |
| 3 | C3-C4-N5-C6 -153°; C4-N5-C6-C7 -51°; N5-C6-C10-C11 1° | 0.69 |
| 4 | C3-C4-N5-C6 -153°; C4-N5-C6-C7 -51°; N5-C6-C10-C11 1° | 0.70 |
| 5 | C3-C4-N5-C6 152°; C4-N5-C6-C7 50°; N5-C6-C10-C11 117° | 0.92 |

**COC(=O)[C@@H]1C(=O)NC(=O)[C@H]1OC**

| conformer | shape | ΔE (kcal/mol) |
| --- | --- | --- |
| 1 | C1-O2-C3-O4 -3°; O2-C3-C5-C6 -89°; C9-C11-O12-C13 -81° | 0.00 |
| 2 | C1-O2-C3-O4 1°; O2-C3-C5-C6 56°; C9-C11-O12-C13 -77° | 1.42 |
| 3 | C1-O2-C3-O4 -3°; O2-C3-C5-C6 -98°; C9-C11-O12-C13 53° | 2.07 |
| 4 | C1-O2-C3-O4 2°; O2-C3-C5-C6 55°; C9-C11-O12-C13 -170° | 2.16 |
| 5 | C1-O2-C3-O4 2°; O2-C3-C5-C6 65°; C9-C11-O12-C13 54° | 2.95 |